Reaction thermochemistry (computed, isolated molecules, 298.15 K, from a machine-learned potential, ±0.6 kcal/mol)

{"reaction": "NCC1CCCC1N + ClCl (chlorine) -> NCC1CCC(Cl)C1N + Cl (hydrogen chloride)", "reaction_enthalpy_kcal_per_mol": -32.8}
{"reaction": "NCC1CCCC1N + ClCl (chlorine) -> NCC1CC(Cl)CC1N + Cl (hydrogen chloride)", "reaction_enthalpy_kcal_per_mol": -31.7}
{"reaction": "NCC1CCCC1N + C (methane) -> CC1CCCC1N + CN (methylamine)", "reaction_enthalpy_kcal_per_mol": 5.6}
{"reaction": "NCC1CCCC1O + ClCl (chlorine) -> NCC1(Cl)CCCC1O + Cl (hydrogen chloride)", "reaction_enthalpy_kcal_per_mol": -33.6}
{"reaction": "NCC1CCCC1O -> NCC1CCCC1=O + [H][H] (hydrogen)", "reaction_enthalpy_kcal_per_mol": 13.2}
{"reaction": "NCC1CCCC1O + ClCl (chlorine) -> NCC1CC(Cl)CC1O + Cl (hydrogen chloride)", "reaction_enthalpy_kcal_per_mol": -30.9}
{"reaction": "NCC1CCCC1O + C (methane) -> CC1CCCC1O + CN (methylamine)", "reaction_enthalpy_kcal_per_mol": 7.4}
{"reaction": "NCC1CCCC1O -> NCC1=CCCC1 + O (water)", "reaction_enthalpy_kcal_per_mol": 9.8}
{"reaction": "NCC1CCCC1O -> NCC1C=CCC1 + O (water)", "reaction_enthalpy_kcal_per_mol": 11.0}
{"reaction": "NCC1CCCC1O[N+](=O)[O-] + ClCl (chlorine) -> NCC1C(Cl)CCC1O[N+](=O)[O-] + Cl (hydrogen chloride)", "reaction_enthalpy_kcal_per_mol": -31.6}
{"reaction": "NCC1CCCC1O[N+](=O)[O-] + ClCl (chlorine) -> NCC1CCCC1(Cl)O[N+](=O)[O-] + Cl (hydrogen chloride)", "reaction_enthalpy_kcal_per_mol": -28.0}
{"reaction": "NCC1CCCC1O[N+](=O)[O-] + C (methane) -> CC1CCCC1O[N+](=O)[O-] + CN (methylamine)", "reaction_enthalpy_kcal_per_mol": 4.7}
{"reaction": "NCC1CCCC1O[N+](=O)[O-] + O (water) -> NCC1CCCC1O + O[N+](=O)[O-] (nitric acid)", "reaction_enthalpy_kcal_per_mol": 4.2}